**Conformers (computed, isolated molecules, atoms numbered as in the SMILES, hydrogens last, ±0.1 kcal/mol)**

CC#C[C@](C)(N)O:

| conformer | shape | ΔE (kcal/mol) |
| --- | --- | --- |
| 1 | C3-C4-N6-H14 -172°; C3-C4-O7-H16 45° | 0.00 |
| 2 | C3-C4-N6-H14 -175°; C3-C4-O7-H16 -49° | 0.33 |
| 3 | C3-C4-N6-H14 -56°; C3-C4-O7-H16 -36° | 2.30 |

C#C[C@]12CCCC[C@]1(C(F)F)CC2:

| conformer | shape | ΔE (kcal/mol) |
| --- | --- | --- |
| 1 | C7-C8-C9-F10 175°; C2 on C3 axial; C13 on C3 equatorial; C9 on C8 axial; C12 on C8 equatorial | 0.00 |
| 2 | C7-C8-C9-F10 -65°; C2 on C3 axial; C13 on C3 equatorial; C9 on C8 axial; C12 on C8 equatorial | 0.90 |
| 3 | C7-C8-C9-F10 169° | 2.88 |

C#C[C@]12CCCC[C@@]1(C(F)F)CC2:

| conformer | shape | ΔE (kcal/mol) |
| --- | --- | --- |
| 1 | C7-C8-C9-F10 61° | 0.00 |
| 2 | C7-C8-C9-F10 174° | 0.53 |
| 3 | C7-C8-C9-F10 62° | 1.96 |
| 4 | C7-C8-C9-F10 -61° | 2.93 |
| 5 | C7-C8-C9-F10 -73° | 3.29 |

C#C[C@H]1C=CCC[C@H]1SC:

| conformer | shape | ΔE (kcal/mol) |
| --- | --- | --- |
| 1 | C7-C8-S9-C10 177° | 0.00 |
| 2 | C7-C8-S9-C10 -77° | 0.11 |
| 3 | C7-C8-S9-C10 40° | 0.64 |
| 4 | C7-C8-S9-C10 -142° | 0.84 |
| 5 | C7-C8-S9-C10 88° | 2.51 |